## Electron affinities of radicals, computed (gas phase, 298.15 K, ±0.5 kcal/mol)

radical: anion | electron affinity (kcal/mol)
CSC1CN(C[NH])CCO1: CSC1CN(C[NH-])CCO1 | 29.7
CSC1CN(C([NH])=O)CCO1: CSC1CN(C([NH-])=O)CCO1 | 66.5